Computed enthalpies of isomers (gas phase, 298.15 K)

C12H20N3PS (±0.3 kcal/mol):

{"isomer": "CCN(C)[C@]1(/N=N/c2cccs2)C[C@@H]1P(C)C", "relative_enthalpy_kcal_per_mol": 0.0}
{"isomer": "CCN(C)[C@]1(/N=N/c2cccs2)C[C@H]1P(C)C", "relative_enthalpy_kcal_per_mol": 1.6}

C10H17BO5 (±0.7 kcal/mol):

{"isomer": "CC(=O)OB(O)[C@@H]1CC[C@](C)(C(=O)O)CC1", "relative_enthalpy_kcal_per_mol": 0.0}
{"isomer": "O=C(O)[C@H]1CCCC[C@@H](C(=O)CB(O)O)C1", "relative_enthalpy_kcal_per_mol": 9.2}

C13H22N6O (±0.3 kcal/mol):

{"isomer": "CC(C)[C@H]1NCC[C@H](CN)[C@@H]1C(=O)Nc1cncnn1", "relative_enthalpy_kcal_per_mol": 0.0}
{"isomer": "CC(C)[C@H]1NCC[C@@H](CN)[C@@H]1C(=O)Nc1cncnn1", "relative_enthalpy_kcal_per_mol": 0.3}
{"isomer": "CC(C)[C@H]1NCC[C@H](CN)[C@H]1C(=O)Nc1cncnn1", "relative_enthalpy_kcal_per_mol": 1.7}
{"isomer": "CC(C)[C@H]1NCC[C@@H](CN)[C@H]1C(=O)Nc1cncnn1", "relative_enthalpy_kcal_per_mol": 7.9}

C13H13NO2 (±0.3 kcal/mol):

{"isomer": "C=C/C=C(\\CC(C)=O)C(=O)c1ccncc1", "relative_enthalpy_kcal_per_mol": 0.0}
{"isomer": "C=C/C=C(/CC(C)=O)C(=O)c1ccncc1", "relative_enthalpy_kcal_per_mol": 1.4}

C6H9NO4S2 (±0.2 kcal/mol):

{"isomer": "CS[C@H]1C(=O)NC(=O)[C@@H]1S(C)(=O)=O", "relative_enthalpy_kcal_per_mol": 0.0}
{"isomer": "CS[C@H]1C(=O)NC(=O)[C@H]1S(C)(=O)=O", "relative_enthalpy_kcal_per_mol": 6.0}

C13H18O2S (±0.3 kcal/mol):

{"isomer": "C[S@](=O)[C@@H]1CC[C@H](Oc2ccccc2)CC1", "relative_enthalpy_kcal_per_mol": 0.0}
{"isomer": "C[S@](=O)[C@@H]1CC[C@@H](Oc2ccccc2)CC1", "relative_enthalpy_kcal_per_mol": 0.2}

C17H30N4O3 (±1 kcal/mol):

{"isomer": "CC(C)[C@H](CCN1CCCCC1)[C@H](N)c1coc(NCC(=O)O)n1", "relative_enthalpy_kcal_per_mol": 0.0}
{"isomer": "C[C@H]1CN[C@@H](/C=N/O)C[C@H]1/N=C/[C@@H]1CC[C@@H]2[C@H](COC[C@@H]2NO)C1", "relative_enthalpy_kcal_per_mol": 84.5}

C12H18N4O2 (±0.3 kcal/mol):

{"isomer": "CC(=O)/C(=C/CCc1nnon1)[C@H]1CCCCN1", "relative_enthalpy_kcal_per_mol": 0.0}
{"isomer": "CC(=O)/C(=C\\CCc1nnon1)[C@H]1CCCCN1", "relative_enthalpy_kcal_per_mol": 1.3}